**Car of single atoms of C and N, C22N4, calculated**

Start (Å):
C -4.35 0.08 0.00
C -3.15 -0.05 -0.03
C -1.86 -0.03 0.10
C -0.51 -0.04 0.01
C 0.74 -0.18 -0.03
C 2.11 -0.04 -0.08
C 3.44 0.04 -0.02
C 4.51 0.17 -0.08
C 4.58 1.49 0.01
C 3.26 1.73 0.08
C 2.11 1.98 0.03
C 1.59 3.16 -0.07
C 0.51 3.54 -0.03
C -0.84 3.62 0.06
C -1.86 3.40 -0.04
C -2.39 2.22 0.08
C -3.48 1.84 -0.03
C -4.43 1.34 0.03
N -1.43 -1.36 -0.02
N -3.93 -1.33 -0.08
N -3.32 -2.50 0.02
N -1.93 -2.46 -0.01
C 3.91 -1.37 -0.02
C 1.40 -1.28 0.09
C 2.14 -2.40 0.00
C 3.27 -2.46 -0.01

Relaxed: C22N4
Energy released: 3489 kJ/mol, ±2%

Relaxed positions (Å):
C (-3.65, 0.25, -0.22); C (-3.40, -1.15, -0.23); C (-2.19, -1.66, -0.72); C (-0.90, -2.11, -0.57); C (0.40, -2.01, -0.34); C (1.52, -1.12, -0.15); C (2.58, -0.32, 0.03); C (3.75, 0.54, 0.24); C (4.11, 1.80, 0.36); C (3.64, 3.02, 0.36); C (3.06, 4.13, 0.35); C (1.99, 4.92, 0.29); C (0.83, 5.36, 0.21); C (-0.51, 5.25, 0.11); C (-1.63, 4.77, 0.01); C (-2.60, 3.84, -0.09); C (-3.21, 2.78, -0.15); C (-3.55, 1.46, -0.20); N (-2.00, -3.04, -0.85); N (-4.30, -2.03, 0.20); N (-3.71, -3.23, 0.70); N (-2.65, -3.73, 0.33); C (3.88, -0.87, 0.22); C (1.70, -2.55, -0.15); C (2.96, -2.99, 0.04); C (3.98, -2.23, 0.21)

Heated to 2200 K, 1.5 ps at each temperature: C22N2 and N2


**Car of single atoms of H and O, H22O4**

Start (Å):
H -3.25 -0.06 0.02
H -2.37 0.04 -0.04
H -1.35 0.02 -0.11
H -0.41 -0.08 -0.10
H 0.55 0.02 0.01
H 1.57 -0.03 -0.04
H 2.55 0.07 0.03
H 3.38 0.18 0.01
H 3.31 1.23 -0.02
H 2.56 1.34 -0.05
H 1.57 1.39 0.00
H 1.07 2.28 0.06
H 0.37 2.59 0.09
H -0.63 2.65 0.05
H -1.44 2.41 -0.10
H -1.72 1.58 0.02
H -2.73 1.36 -0.04
H -3.22 0.87 -0.06
O -1.10 -0.96 0.06
O -2.78 -0.97 -0.01
O -2.41 -1.77 0.05
O -1.43 -1.68 0.02
H 2.86 -1.06 -0.03
H 1.06 -0.90 -0.09
H 1.55 -1.70 0.07
H 2.51 -1.83 0.03

Relaxed: H2O4 and 10 H2
Energy released: 1944 kcal/mol, ±2%

Relaxed positions (Å):
H (-6.61, 0.24, -0.13); H (-4.31, -0.67, -0.03); H (-1.89, -0.66, -1.28); H (-0.11, 0.88, -0.53); H (-0.45, 1.51, -0.71); H (2.74, -0.09, -0.40); H (5.83, -0.04, 0.29); H (6.51, -0.34, 0.38); H (5.28, 2.76, -0.01); H (4.59, 3.03, 0.02); H (3.02, 0.57, -0.58); H (1.64, 3.30, -0.09); H (1.83, 4.01, -0.22); H (-1.37, 4.15, 0.04); H (-1.99, 3.84, 0.30); H (-3.02, 0.40, 1.27); H (-3.59, 0.87, 1.35); H (-6.49, 0.93, 0.11); O (-1.63, -1.26, -0.57); O (-4.47, -1.43, -0.61); O (-3.55, -2.38, -0.06); O (-2.43, -2.40, -0.89); H (4.47, -2.56, 0.46); H (0.69, -2.16, 0.51); H (1.34, -2.31, 0.82); H (4.06, -3.18, 0.39)

Heated to 2200 K, 1.5 ps at each temperature: 10 H2, 2 HO and O2 (oxygen)


**Fish of single atoms of Mg, Mg15**

Start (Å):
Mg (6.07, 0.06, 0.08); Mg (4.30, 0.98, -0.04); Mg (2.29, 1.89, 0.08); Mg (0.24, 2.94, 0.06); Mg (-1.32, 1.88, 0.02); Mg (-2.89, 0.54, -0.05); Mg (-4.66, -1.02, 0.01); Mg (-6.15, -2.30, -0.01); Mg (-6.06, 0.08, 0.02); Mg (-6.13, 2.12, -0.07); Mg (-4.73, 1.08, -0.02); Mg (-1.35, -1.90, 0.07); Mg (0.31, -3.06, 0.04); Mg (2.23, -1.91, 0.07); Mg (4.29, -0.99, 0.01)

Relaxed: Mg15
Energy released: 4340 kJ/mol, ±2%

Heated to 2200 K, 1.5 ps at each temperature: Mg5 and 10 Mg


**Spider of single atoms of O and P, P18O21**

Start (Å):
P (1.97, 0.01, 0.04); O (1.17, 1.39, -0.03); O (-0.28, 1.57, -0.01); P (-1.51, 0.51, -0.03); P (-1.54, -0.70, -0.08); O (-0.40, -1.51, -0.02); P (1.02, -1.39, 0.02); O (3.05, 1.36, 0.72); P (4.37, 1.83, 1.38); P (5.41, 2.36, 0.12); P (6.37, 2.66, -1.20); O (1.33, 3.13, 0.72); O (1.86, 4.42, 1.40); P (2.19, 5.46, 0.14); O (2.66, 6.44, -1.17); P (-1.28, 3.10, 0.68); O (-1.87, 4.35, 1.40); O (-2.32, 5.44, 0.11); P (-2.73, 6.43, -1.24); P (-3.06, 1.16, 0.75); O (-4.44, 1.68, 1.38); P (-5.35, 2.21, 0.11); O (-6.51, 2.47, -1.20); O (-3.08, -1.31, 0.75); P (-4.36, -1.77, 1.41); O (-5.32, -2.33, 0.09); O (-6.39, -2.75, -1.19); O (-1.21, -3.06, 0.80); O (-1.68, -4.37, 1.36); P (-2.17, -5.43, 0.06); O (-2.58, -6.42, -1.09); O (1.21, -3.02, 0.72); P (1.84, -4.32, 1.31); O (2.30, -5.46, 0.14); P (2.77, -6.35, -1.14); O (3.02, -1.29, 0.88); P (4.29, -1.85, 1.42); P (5.35, -2.24, 0.03); O (6.54, -2.73, -1.09)

Relaxed: P17O18 and PO3
Energy released: 92.6 eV, ±2%

Heated to 2200 K, 1.5 ps at each temperature: P8O10, P5O5, P2O3, PO3 and P2


**Table of single atoms of C, C22**

Start (Å):
C -3.38 -2.24 0.01
C -1.76 -2.25 -0.03
C -0.12 -2.30 -0.11
C 1.49 -2.28 0.06
C 3.13 -2.34 0.02
C 3.31 -1.00 0.05
C 3.39 0.74 0.04
C 3.40 2.21 -0.12
C 1.80 2.24 -0.02
C 0.19 2.32 -0.12
C -1.53 2.36 -0.08
C -3.11 2.30 0.10
C -3.46 1.11 -0.05
C -3.39 -0.63 -0.03
C -3.48 -2.28 -1.68
C -3.46 -2.22 -3.39
C -3.46 2.24 -1.76
C -3.46 2.31 -3.39
C 3.40 -2.35 -1.76
C 3.43 -2.11 -3.38
C 3.39 2.35 -1.74
C 3.36 2.30 -3.64

Relaxed: C22
Energy released: 1099 kcal/mol, ±2%

Relaxed positions (Å):
C -2.39 -1.60 -1.05
C -1.42 -2.49 -1.03
C -0.05 -2.69 -0.99
C 1.16 -2.65 -0.96
C 2.55 -2.31 -0.91
C 2.75 -0.91 -0.87
C 2.68 0.30 -0.84
C 2.36 1.65 -0.82
C 1.38 2.53 -0.84
C 0.02 2.73 -0.89
C -1.20 2.69 -0.94
C -2.58 2.36 -1.01
C -2.78 0.95 -1.03
C -2.71 -0.26 -1.05
C -2.79 -3.02 -1.08
C -3.66 -3.99 -1.11
C -3.57 3.27 -1.06
C -4.52 4.14 -1.11
C 3.54 -3.22 -0.92
C 4.49 -4.09 -0.92
C 2.76 3.06 -0.80
C 3.65 4.02 -0.77


**Table of single atoms of Cl, Na and O, Na7Cl7O8**

Start (Å):
O (-4.52, -2.98, -0.03); Na (-2.35, -2.94, -0.03); Cl (-0.20, -2.89, -0.02); O (1.91, -3.07, -0.12); Na (3.95, -2.94, 0.02); Cl (4.44, -1.33, -0.03); O (4.50, 0.87, -0.03); Na (4.48, 3.02, -0.11); Cl (2.31, 2.97, 0.03); O (0.21, 2.95, 0.02); Na (-1.92, 2.95, 0.13); Cl (-4.01, 2.91, -0.07); O (-4.50, 1.35, 0.03); Na (-4.40, -0.87, 0.02); Cl (-4.53, -2.98, -2.27); O (-4.38, -2.89, -4.40); Na (-4.44, 2.95, -2.29); Cl (-4.54, 2.91, -4.42); O (4.55, -2.96, -2.23); Na (4.56, -3.06, -4.58); Cl (4.52, 3.00, -2.25); O (4.45, 3.08, -4.46)

Relaxed: Na7Cl7O8
Energy released: 2336 kJ/mol, ±2%

Heated to 2200 K, 1.5 ps at each temperature: Na7Cl7O6 and O2